**Proton affinities, computed (isolated molecules, 298.15 K, ±0.5 kcal/mol)**

C=CC(O)(CBr)OC:

ion formed: atom; proton affinity (kcal/mol)
- C=CC(O)(CBr)[OH+]C: O; 198.6

Nc1cc[nH]c(=O)n1:

- Nc1cc[nH]c(=O)[nH+]1: N; 227.3
- [NH3+]c1cc[nH]c(=O)n1: N; 196.2

NCSCBr:

- [NH3+]CSCBr: N; 215.1